Reaction thermochemistry (calculated, isolated molecules, 298.15 K, ±2 to 5 kJ/mol):

reaction	ΔH (kJ/mol)	ΔG (kJ/mol)
O=S(=O)(Nc1ccccc1C(F)F)c1c[nH]cn1 + O[N+](=O)[O-] ⇌ O=[N+]([O-])c1cccc(C(F)F)c1NS(=O)(=O)c1c[nH]cn1 + O	-107.2	-99.4
O=S(=O)(Nc1ccccc1C(F)F)c1c[nH]cn1 + ClCl ⇌ O=S(=O)(Nc1cccc(Cl)c1C(F)F)c1c[nH]cn1 + Cl	-106.5	-103.6
O=S(=O)(Nc1ccccc1C(F)F)c1c[nH]cn1 + C ⇌ Cc1ccccc1NS(=O)(=O)c1c[nH]cn1 + FCF	23.6	14.8
O=S(=O)(Nc1ccccc1C(F)F)c1c[nH]cn1 + O[N+](=O)[O-] ⇌ O=[N+]([O-])c1nc(S(=O)(=O)Nc2ccccc2C(F)F)c[nH]1 + O	-99.2	-91.5
CCc1cc(SC)ccc1C=NO + O[N+](=O)[O-] ⇌ CCc1c(C=NO)ccc(SC)c1[N+](=O)[O-] + O	-104.1	-98.5
CCc1cc(SC)ccc1C=NO + ClCl ⇌ CSc1ccc(C=NO)c(C(C)Cl)c1 + Cl	-125.2	-120.7
CCc1cc(SC)ccc1C=NO + [H][H] ⇌ CCc1cc(SC)ccc1CNO	-50.0	-14.0
CCc1cc(SC)ccc1C=NO + ClCl ⇌ CSc1ccc(C=NO)c(CCCl)c1 + Cl	-122.2	-118.1
C=COC(=O)CCC#N + C ⇌ C=COC(=O)CC + CC#N	2.5	-2.1
C=COC(=O)CCC#N + Br ⇌ N#CCCC(=O)OCCBr	-66.1	-19.6
C=COC(=O)CCC#N + [H][H] ⇌ CCOC(=O)CCC#N	-130.9	-94.8
C=COC(=O)CCC#N + ClCl ⇌ C=COC(=O)CC(Cl)C#N + Cl	-94.7	-90.6
CN(C)CC(=N)O + [H][H] ⇌ CN(C)CC(N)O	-58.8	-22.8
CN(C)CC(=N)O + C ⇌ CCN(C)C + N=CO	38.2	29.2
CN(C)CC(=N)O + ClCl ⇌ CN(C)C(Cl)C(=N)O + Cl	-129.5	-128.2
CN(C)CC(=N)O + C ⇌ CC(=N)O + CN(C)C	15.9	8.8
CCOCC(=O)c1cnc(C#N)nc1OC(CC)CO ⇌ CCOCC(=O)c1cnc(C#N)nc1OC(C=O)CC + [H][H]	98.8	58.4
CCOCC(=O)c1cnc(C#N)nc1OC(CC)CO + C ⇌ CCC(CO)Oc1nc(C#N)ncc1C(C)=O + CCOC	25.2	8.9
CCOCC(=O)c1cnc(C#N)nc1OC(CC)CO + CO ⇌ CCOCC(O)(OC)c1cnc(C#N)nc1OC(CC)CO	-34.4	20.6
CCOCC(=O)c1cnc(C#N)nc1OC(CC)CO + O ⇌ CCOCC(O)(O)c1cnc(C#N)nc1OC(CC)CO	-28.1	20.8
C=Cc1cc(C#N)[nH]n1 + O[N+](=O)[O-] ⇌ C=Cc1n[nH]c(C#N)c1[N+](=O)[O-] + O	-90.4	-84.7
C=Cc1cc(C#N)[nH]n1 + Br ⇌ CC(Br)c1cc(C#N)[nH]n1	-65.1	-20.5
C=Cc1cc(C#N)[nH]n1 + C=CC=C ⇌ N#Cc1cc(C2CC=CCC2)n[nH]1	-158.4	-97.3
C=Cc1cc(C#N)[nH]n1 + Cl ⇌ N#Cc1cc(CCCl)n[nH]1	-53.0	-8.8